## Bond dissociation enthalpy by substituent, computed (gas phase, 298.15 K, machine-learned potential, ±0.02 eV)

substituent: molecule, product, bond dissociation enthalpy (eV)
- 4-pyridyl: O=P(O)(O)OCc1ccncc1, O=[P](O)OCc1ccncc1 + [OH], 5.351
- ethynyl: C#CCOP(=O)(O)O, C#CCO[P](=O)O + [OH], 5.357
- 2-thienyl: O=P(O)(O)OCc1cccs1, O=[P](O)OCc1cccs1 + [OH], 5.368
- hydroxy: O=P(O)(O)OCO, O=[P](O)OCO + [OH], 5.393
- methylsulfinyl: CS(=O)COP(=O)(O)O, CS(=O)CO[P](=O)O + [OH], 5.447

- ethyl: CC#CCCC, [CH3] + [C]#CCCC, 5.420
- tert-butyl: CC#CCC(C)(C)C, [CH3] + [C]#CCC(C)(C)C, 5.424
- mercapto: CC#CCS, [CH3] + [C]#CCS, 5.458
- trifluoromethyl: CC#CCC(F)(F)F, [CH3] + [C]#CCC(F)(F)F, 5.507
- cyano: CC#CCC#N, [CH3] + [C]#CCC#N, 5.521

- H: CC#CCC=N, CC#CCC=[N] + [H], 3.958
- chloromethyl: CC#CCC(=N)CCl, CC#CCC(=[N])CCl + [H], 3.995
- cyano: CC#CCC(=N)C#N, CC#CCC(=[N])C#N + [H], 4.091
- nitro: CC#CCC(=N)[N+](=O)[O-], CC#CCC(=[N])[N+](=O)[O-] + [H], 4.304
- hydroxy: CC#CCC(=N)O, CC#CCC(=[N])O + [H], 4.410